Vibrations, computed (gas phase, harmonic)

C/C(O)=C/N, C3H7NO:

Vibrational wavenumbers, cm⁻¹: 179, 221, 272, 273, 393, 564, 617, 705, 762, 843, 939, 1010, 1069, 1120, 1201, 1214, 1372, 1389, 1440, 1481, 1499, 1648, 1754, 3048, 3116, 3145, 3176, 3510, 3584, 3658
Zero-point energy: 64.6 kcal/mol
Entropy at 298.15 K (vibrations below 60 cm^-1 counted as 60): 313.4 J/(mol K)
Rotational constants (GHz): 9.968, 3.796, 2.839

C/C(O)=C\OC(F)(F)F, C4H5F3O2:

Vibrational wavenumbers, cm⁻¹: 27, 64, 119, 153, 243, 327, 373, 399, 439, 465, 488, 534, 625, 680, 687, 781, 868, 902, 1030, 1072, 1160, 1210, 1238, 1260, 1288, 1321, 1397, 1460, 1488, 1491, 1756, 3057, 3123, 3175, 3200, 3823
Zero-point energy: 59.6 kcal/mol
Entropy at 298.15 K (vibrations below 60 cm^-1 counted as 60): 395.1 J/(mol K)
Rotational constants (GHz): 3.427, 0.922, 0.847